Electron affinities of radicals, computed (gas phase, 298.15 K, machine-learned potential, ±3 kJ/mol):

radical	anion	electron affinity (kJ/mol)
COC(=O)[CH]OCSc1cnn(B(O)O)n1	COC(=O)[CH-]OCSc1cnn(B(O)O)n1	192.0
COC(=O)COCSc1cnn(B([O])O)n1	COC(=O)COCSc1cnn(B([O-])O)n1	385.3
COC(=O)[CH]Oc1ccnc(C(=O)O)c1C(=O)OCC(F)(F)F	COC(=O)[CH-]Oc1ccnc(C(=O)O)c1C(=O)OCC(F)(F)F	248.5
COC(=O)COc1ccnc(C([O])=O)c1C(=O)OCC(F)(F)F	COC(=O)COc1ccnc(C(=O)[O-])c1C(=O)OCC(F)(F)F	395.6
COC(=O)[CH]Oc1nnnn1CC(=O)c1sncc1Br	COC(=O)[CH-]Oc1nnnn1CC(=O)c1sncc1Br	260.8
COC(=O)COc1nnnn1[CH]C(=O)c1sncc1Br	COC(=O)COc1nnnn1[CH-]C(=O)c1sncc1Br	330.9
COC(=O)[CH]P(C)C1(O)CCCC1	COC(=O)[CH-]P(C)C1(O)CCCC1	229.7
COC(=O)CP(C)C1([O])CCCC1	COC(=O)CP(C)C1([O-])CCCC1	221.7